Relaxed molecules, calculated positions (Å). Atoms in no particular order

atom x y z
H1 2.782 -0.151 -2.973
S2 -1.573 -0.543 0.750
H3 1.822 0.891 -1.923
C4 -3.763 2.085 2.210
H5 -3.865 2.687 1.318
H6 1.292 -2.815 -2.443
H7 -0.360 0.347 -1.173
C8 0.851 -1.149 -0.280
C9 2.161 -2.563 -1.833
O10 0.407 2.264 1.330
H11 3.047 -2.610 -2.467
H12 -4.544 2.154 2.952
H13 1.027 -0.295 -2.966
C14 -1.641 1.152 1.367
O15 -0.001 0.989 3.040
H16 0.911 -1.842 0.552
C17 1.900 -0.113 -2.336
N18 -0.297 1.502 1.977
H19 2.259 -3.317 -1.054
C20 2.004 -1.162 -1.240
H21 2.899 -0.952 -0.646
C22 -2.717 1.282 2.389
H23 -2.606 0.678 3.279
H24 -1.757 1.855 0.548
C25 -0.234 -0.377 -0.379

SMILES: C=C[C@H](S/C=C/C(C)C)[N+](=O)[O-]

atom x y z
H1 0.138 -6.443 0.877
C2 0.718 4.402 -2.066
C3 -0.663 0.816 0.113
H4 -2.208 2.123 0.635
H5 -2.662 4.263 -0.214
H6 2.092 -3.367 -0.058
H7 -2.085 -0.104 1.437
C8 0.619 -1.950 0.359
H9 1.049 2.435 -1.329
C10 -1.288 2.009 0.069
H11 1.463 -5.790 -0.188
Cl12 0.295 6.908 -2.984
C13 0.649 -4.310 1.250
C14 0.359 3.265 -1.360
H15 -2.032 6.296 -1.473
H16 -0.292 -4.168 1.761
C17 -1.166 -0.290 0.892
C18 -1.713 4.299 -0.733
H19 1.366 -5.608 2.908
H20 1.665 4.457 -2.584
C21 0.914 -5.707 0.737
C22 -1.368 5.445 -1.438
C23 1.644 -5.211 1.945
H24 1.141 -1.233 -0.261
C25 -0.865 3.188 -0.683
C26 1.165 -3.175 0.473
H27 -1.112 -2.235 1.632
H28 2.689 -4.959 1.837
C29 -0.603 -1.516 1.002
H30 0.247 0.670 -0.455
C31 -0.152 5.487 -2.103

SMILES: Clc1ccc(/C=C/C=C\C=C/C2CC2)cc1

atom x y z
N1 0.063 0.461 -0.317
O2 2.332 0.410 1.069
N3 0.669 -1.079 1.311
O4 2.502 -1.231 2.485
H5 0.960 0.880 -0.099
S6 -1.626 -1.580 0.272
N7 1.923 -0.590 1.635
H8 -2.220 -0.089 -1.308
C9 -0.619 1.196 -1.331
C10 -0.265 -0.644 0.368
H11 -2.288 1.266 -2.430
N12 -1.816 0.739 -1.720
H13 0.445 -1.915 1.828
O14 -0.059 2.177 -1.762

SMILES: NC(=O)NC(=S)N[N+](=O)[O-]

atom x y z
H1 -0.319 1.020 0.855
H2 -0.527 -0.057 4.141
C3 0.533 -0.249 4.290
H4 -0.797 2.348 -3.014
H5 0.909 0.289 5.158
H6 -1.518 1.163 -1.028
H7 -1.366 -2.390 -1.257
O8 0.918 1.755 2.635
H9 0.155 -0.587 -2.922
C10 -0.180 -0.052 0.754
H11 0.727 -1.316 4.395
H12 -2.123 -0.260 -1.868
C13 0.635 -0.652 1.640
C14 -0.668 -2.047 -0.496
S15 1.412 0.370 2.848
H16 1.967 1.057 -2.452
N17 -0.891 -0.644 -0.248
H18 0.922 -1.694 1.625
H19 -0.845 -2.613 0.418
C20 -1.238 0.176 -1.399
C21 0.965 1.314 -2.144
H22 0.354 -2.255 -0.835
H23 0.258 1.522 -4.244
C24 -0.055 1.589 -3.214
C25 -0.131 0.323 -2.410
H26 0.906 1.889 -1.231

SMILES: CN(/C=C/[S@](C)=O)CC1CC1